A relaxed molecule, calculated positions (pm). Atoms in the order of the SMILES, hydrogens last

19
C7H9NO2
C -86.5 -130.6 248.6
C 19.9 -183.7 156.3
O 74.0 -291.2 173.2
C 57.9 -99.7 42.1
C 149.7 -118.0 -56.7
C 142.7 -2.1 -139.2
C 47.6 78.7 -84.8
C -9.8 210.3 -124.6
N -148.6 206.8 -169.8
O -5.1 20.7 26.1
H -56.4 -34.1 289.3
H -102.3 -202.0 328.8
H -179.2 -114.7 193.7
H 213.2 -204.2 -67.3
H 200.5 19.3 -227.4
H -3.6 279.3 -40.5
H 52.0 251.1 -204.4
H -158.0 142.3 -247.3
H -208.0 171.8 -95.7

Bonds of each atom but hydrogen, with their lengths:
C1: C2 150.5, H11 109.0, H12 108.5, H13 108.9
C2: C1 150.5, O3 121.5, C4 146.8
O3: C2 121.5
C4: C2 146.8, C5 136.1, O10 136.8
C5: C4 136.1, C6 142.4, H14 107.6
C6: C5 142.4, C7 136.1, H15 107.6
C7: C6 136.1, C8 149.0, O10 135.8
C8: C7 149.0, N9 146.0, H16 109.0, H17 108.9
N9: C8 146.0, H18 101.3, H19 101.2
O10: C4 136.8, C7 135.8

Double bond: C2=O3
Aromatic bonds: C4:C5, C4:O10, C5:C6, C6:C7, C7:O10

SMILES: CC(=O)c1ccc(CN)o1